**Computed geometry and vibrations of [SiH3][C@@H]1CC[C@@H]1c1ccccc1, C10H14Si (isolated molecules, Å, at the energy minimum)**

25
[SiH3][C@@H]1CC[C@@H]1c1ccccc1 C10H14Si
H -1.1904 -2.2406 0.9784
C 0.5576 1.3767 -1.0946
Si 0.5355 -0.9398 2.1428
C 1.0404 -1.6323 -1.0645
C 0.7439 -2.7596 -0.0548
C -0.7296 3.3063 -0.4349
C -1.5670 1.0865 -0.0208
H 1.8088 -0.2970 1.7544
H 1.1800 3.4058 -1.4066
H 1.1737 -1.9000 -2.1102
H -0.3579 0.0791 2.7279
H -2.6091 2.8803 0.5150
H -1.0940 -1.3755 -1.2772
C -0.2413 -1.7976 0.6705
H 0.8258 -1.9633 3.1704
H -0.8446 4.3788 -0.3690
H 1.8913 -1.0375 -0.7348
H 1.5834 -3.1571 0.5142
C 0.4069 2.7592 -1.0155
C -0.2904 -0.9698 -0.6569
H 1.4477 0.9630 -1.5488
H 0.2125 -3.5877 -0.5215
C -1.7201 2.4634 0.0626
H -2.3386 0.4349 0.3707
C -0.4244 0.5236 -0.5970

Vibrational wavenumbers, cm⁻¹: 12, 70, 130, 151, 183, 192, 238, 323, 402, 409, 467, 543, 576, 627, 654, 670, 710, 725, 753, 783, 859, 895, 920, 933, 941, 945, 961, 967, 987, 992, 1004, 1017, 1023, 1033, 1053, 1068, 1108, 1172, 1182, 1200, 1216, 1233, 1251, 1262, 1276, 1302, 1322, 1351, 1376, 1482, 1491, 1510, 1534, 1629, 1654, 2237, 2243, 2254, 3030, 3052, 3060, 3068, 3106, 3129, 3165, 3179, 3188, 3196, 3207
Zero-point energy: 544 kJ/mol
Entropy at 298.15 K (vibrations below 60 cm^-1 counted as 60): 425.2 J/(mol K)
Rotational constants (GHz): 1.765, 0.653, 0.577